Computed reaction thermochemistry (isolated molecules, 298.15 K, ±2 kJ/mol)

reaction	type	ΔH (kJ/mol)	Gibbs energy of reaction (kJ/mol)
COCC(=O)N(C)CO + C ⇌ CC(=O)N(C)CO + COC	exchange of groups with methane	14.6	6.4
N#CC1CCSC1 + ClCl ⇌ N#CC1(Cl)CCSC1 + Cl	chlorination of a saturated carbon	-107.7	-104.0
CC(=O)NCCF + ClCl ⇌ CC(=O)NCC(F)Cl + Cl	chlorination of a saturated carbon	-129.7	-127.4
CC(=O)OOCC1CO1 + ClCl ⇌ CC(=O)OOCC1OC1Cl + Cl	chlorination of a saturated carbon	-125.4	-123.3